Computed reaction enthalpies from bond strengths (gas phase, 298.15 K, bond dissociation enthalpies in kcal/mol, machine-learned potential, ±0.5 kcal/mol)

C1=CC(c2ccncc2)C=CO1 + hydrogen, [H][H] → pyridine, c1ccncc1 + C1=COC=CC1
Broken: C-C in C1=CC(c2ccncc2)C=CO1 77.1, H-H in hydrogen, [H][H] 104.1
Formed: C-H in pyridine, c1ccncc1 111.9, C-H in C1=COC=CC1 74.2
ΔH = 181.2 - 186.1 = -4.9 kcal/mol

C1=COC=CC1 + hydrogen peroxide, OO → OC1C=COC=C1 + water, O
Broken: C-H in C1=COC=CC1 74.2, O-O in hydrogen peroxide, OO 50.1
Formed: C-O in OC1C=COC=C1 72.5, H-O in water, O 118.6
ΔH = 124.3 - 191.1 = -66.8 kcal/mol

C=C(C)C1C=COC=C1 + hydrogen peroxide, OO → C=C(O)C1C=COC=C1 + methanol, CO
Broken: C-C in C=C(C)C1C=COC=C1 100.8, O-O in hydrogen peroxide, OO 50.1
Formed: C-O in C=C(O)C1C=COC=C1 110.6, C-O in methanol, CO 91.8
ΔH = 150.9 - 202.4 = -51.5 kcal/mol